# Calculated heats of reaction (gas phase, 298.15 K, from a machine-learned potential, ±0.03 eV)

{"reaction": "COCC(O)C(C)O -> COCC(O)C(C)=O + [H][H] (hydrogen)", "reaction_enthalpy_ev": 0.685, "gibbs_energy_of_reaction_ev": 0.263}
{"reaction": "COCC(O)C(C)O -> COC=CC(C)O + O (water)", "reaction_enthalpy_ev": 0.479, "gibbs_energy_of_reaction_ev": -0.021}
{"reaction": "COCC(O)C(C)O + ClCl (chlorine) -> COCC(O)C(O)CCl + Cl (hydrogen chloride)", "reaction_enthalpy_ev": -1.203, "gibbs_energy_of_reaction_ev": -1.189}
{"reaction": "COCC(O)C(C)O + ClCl (chlorine) -> COC(Cl)C(O)C(C)O + Cl (hydrogen chloride)", "reaction_enthalpy_ev": -1.395, "gibbs_energy_of_reaction_ev": -1.345}
{"reaction": "COCC(O)C(C)O + C (methane) -> CC(C)O (2-propanol) + COCCO", "reaction_enthalpy_ev": 0.339, "gibbs_energy_of_reaction_ev": 0.214}
{"reaction": "COCC(O)C(C)O -> C=CC(O)COC + O (water)", "reaction_enthalpy_ev": 0.645, "gibbs_energy_of_reaction_ev": 0.123}
{"reaction": "COCC(O)C(C)O + C (methane) -> CC(O)C(C)O + COC (dimethyl ether)", "reaction_enthalpy_ev": 0.287, "gibbs_energy_of_reaction_ev": 0.196}
{"reaction": "COCC(O)C(C)O -> COCC(=O)C(C)O + [H][H] (hydrogen)", "reaction_enthalpy_ev": 0.779, "gibbs_energy_of_reaction_ev": 0.364}
{"reaction": "COC1C(=O)NC1C=O + CN (methylamine) -> CN=CC1NC(=O)C1OC + O (water)", "reaction_enthalpy_ev": -0.285, "gibbs_energy_of_reaction_ev": -0.226}
{"reaction": "COC1C(=O)NC1C=O + ClCl (chlorine) -> COC1C(=O)NC1(Cl)C=O + Cl (hydrogen chloride)", "reaction_enthalpy_ev": -1.312, "gibbs_energy_of_reaction_ev": -1.295}
{"reaction": "COC1C(=O)NC1C=O + C#N (hydrogen cyanide) -> COC1C(=O)NC1C(O)C#N", "reaction_enthalpy_ev": -0.704, "gibbs_energy_of_reaction_ev": -0.216}
{"reaction": "COC1C(=O)NC1C=O + C (methane) -> C=O (formaldehyde) + COC1C(=O)NC1C", "reaction_enthalpy_ev": 0.317, "gibbs_energy_of_reaction_ev": 0.261}
{"reaction": "COC1C(=O)NC1C=O + CO (methanol) -> COC(O)C1NC(=O)C1OC", "reaction_enthalpy_ev": -0.629, "gibbs_energy_of_reaction_ev": -0.045}
{"reaction": "COC1C(=O)NC1C=O + OO (hydrogen peroxide) -> COC1C(=O)NC1C(=O)O + O (water)", "reaction_enthalpy_ev": -3.808, "gibbs_energy_of_reaction_ev": -3.765}
{"reaction": "COC1C(=O)NC1C=O + O (water) -> COC1C(=O)NC1C(O)O", "reaction_enthalpy_ev": -0.431, "gibbs_energy_of_reaction_ev": 0.072}
{"reaction": "COC1C(=O)NC1C=O + ClCl (chlorine) -> O=CC1NC(=O)C1OCCl + Cl (hydrogen chloride)", "reaction_enthalpy_ev": -1.322, "gibbs_energy_of_reaction_ev": -1.293}
{"reaction": "COCn1cccc1 + ClCl (chlorine) -> COCn1cccc1Cl + Cl (hydrogen chloride)", "reaction_enthalpy_ev": -1.178, "gibbs_energy_of_reaction_ev": -1.148}
{"reaction": "COCn1cccc1 + O[N+](=O)[O-] (nitric acid) -> COCn1ccc([N+](=O)[O-])c1 + O (water)", "reaction_enthalpy_ev": -1.339, "gibbs_energy_of_reaction_ev": -1.276}
{"reaction": "COCn1cccc1 + O[N+](=O)[O-] (nitric acid) -> COCn1cccc1[N+](=O)[O-] + O (water)", "reaction_enthalpy_ev": -1.209, "gibbs_energy_of_reaction_ev": -1.132}
{"reaction": "COCn1cccc1 + ClCl (chlorine) -> COCn1ccc(Cl)c1 + Cl (hydrogen chloride)", "reaction_enthalpy_ev": -1.188, "gibbs_energy_of_reaction_ev": -1.167}
{"reaction": "COCn1cccc1 + ClCl (chlorine) -> ClCOCn1cccc1 + Cl (hydrogen chloride)", "reaction_enthalpy_ev": -1.411, "gibbs_energy_of_reaction_ev": -1.369}
{"reaction": "COCn1cccc1 + ClCl (chlorine) -> COC(Cl)n1cccc1 + Cl (hydrogen chloride)", "reaction_enthalpy_ev": -1.311, "gibbs_energy_of_reaction_ev": -1.285}
{"reaction": "CC(=O)c1cccnc1 (3-acetylpyridine) + NO (hydroxylamine) -> CC(=NO)c1cccnc1 + O (water)", "reaction_enthalpy_ev": -0.442, "gibbs_energy_of_reaction_ev": -0.389}
{"reaction": "CC(=O)c1cccnc1 (3-acetylpyridine) + [H][H] (hydrogen) -> CC(O)c1cccnc1", "reaction_enthalpy_ev": -0.543, "gibbs_energy_of_reaction_ev": -0.163}
{"reaction": "CC(=O)c1cccnc1 (3-acetylpyridine) + O (water) -> CC(O)(O)c1cccnc1", "reaction_enthalpy_ev": -0.140, "gibbs_energy_of_reaction_ev": 0.374}
{"reaction": "CC(=O)c1cccnc1 (3-acetylpyridine) + CO (methanol) -> COC(C)(O)c1cccnc1", "reaction_enthalpy_ev": -0.320, "gibbs_energy_of_reaction_ev": 0.251}
{"reaction": "CC(=O)c1cccnc1 (3-acetylpyridine) + ClCl (chlorine) -> O=C(CCl)c1cccnc1 + Cl (hydrogen chloride)", "reaction_enthalpy_ev": -1.027, "gibbs_energy_of_reaction_ev": -0.997}
{"reaction": "CC(=O)c1cccnc1 (3-acetylpyridine) + C#N (hydrogen cyanide) -> CC(O)(C#N)c1cccnc1", "reaction_enthalpy_ev": -0.319, "gibbs_energy_of_reaction_ev": 0.177}
{"reaction": "CC(=O)c1cccnc1 (3-acetylpyridine) + C (methane) -> CC (ethane) + O=Cc1cccnc1 (3-formylpyridine)", "reaction_enthalpy_ev": 0.398, "gibbs_energy_of_reaction_ev": 0.367}
{"reaction": "CC(=O)c1cccnc1 (3-acetylpyridine) + C (methane) -> CC=O (acetaldehyde) + Cc1cccnc1 (3-methylpyridine)", "reaction_enthalpy_ev": 0.416, "gibbs_energy_of_reaction_ev": 0.294}
{"reaction": "C=C(C)C(Cl)CC + C (methane) -> C=C(C)C(C)Cl + CC (ethane)", "reaction_enthalpy_ev": 0.136, "gibbs_energy_of_reaction_ev": 0.093}
{"reaction": "C=C(C)C(Cl)CC + [H][H] (hydrogen) -> CCC(Cl)C(C)C", "reaction_enthalpy_ev": -1.246, "gibbs_energy_of_reaction_ev": -0.862}
{"reaction": "C=C(C)C(Cl)CC + Cl (hydrogen chloride) -> CCC(Cl)C(C)(C)Cl", "reaction_enthalpy_ev": -0.725, "gibbs_energy_of_reaction_ev": -0.233}
{"reaction": "C=C(C)C(Cl)CC + C=CC=C (1,3-butadiene) -> CCC(Cl)C1(C)CC=CCC1", "reaction_enthalpy_ev": -1.640, "gibbs_energy_of_reaction_ev": -0.960}
{"reaction": "C=C(C)C(Cl)CC + ClCl (chlorine) -> C=C(C)C(Cl)(Cl)CC + Cl (hydrogen chloride)", "reaction_enthalpy_ev": -1.142, "gibbs_energy_of_reaction_ev": -1.090}
{"reaction": "C=C(C)C(Cl)CC + O (water) -> CCC(Cl)C(C)(C)O", "reaction_enthalpy_ev": -0.595, "gibbs_energy_of_reaction_ev": -0.080}
{"reaction": "C=C(C)C(Cl)CC + BrBr (bromine) -> CCC(Cl)C(C)(Br)CBr", "reaction_enthalpy_ev": -1.175, "gibbs_energy_of_reaction_ev": -0.650}
{"reaction": "C=C(C)C(Cl)CC + O (water) -> C=C(C)C(O)CC + Cl (hydrogen chloride)", "reaction_enthalpy_ev": 0.227, "gibbs_energy_of_reaction_ev": 0.249}
{"reaction": "O=C(O)CCC(O)Br + ClCl (chlorine) -> O=C(O)C(Cl)CC(O)Br + Cl (hydrogen chloride)", "reaction_enthalpy_ev": -1.038, "gibbs_energy_of_reaction_ev": -1.024}
{"reaction": "O=C(O)CCC(O)Br -> O=C(O)CC=CO + Br (hydrogen bromide)", "reaction_enthalpy_ev": 0.705, "gibbs_energy_of_reaction_ev": 0.238}
{"reaction": "O=C(O)CCC(O)Br + C (methane) -> CCCC(O)Br + O=CO (formic acid)", "reaction_enthalpy_ev": 0.472, "gibbs_energy_of_reaction_ev": 0.354}
{"reaction": "O=C(O)CCC(O)Br -> O=C(O)CC=CBr + O (water)", "reaction_enthalpy_ev": 0.672, "gibbs_energy_of_reaction_ev": 0.143}
{"reaction": "O=C(O)CCC(O)Br -> O=C(O)CCC(=O)Br + [H][H] (hydrogen)", "reaction_enthalpy_ev": 0.529, "gibbs_energy_of_reaction_ev": 0.125}
{"reaction": "O=C(O)CCC(O)Br + ClCl (chlorine) -> O=C(O)CCC(O)(Cl)Br + Cl (hydrogen chloride)", "reaction_enthalpy_ev": -1.208, "gibbs_energy_of_reaction_ev": -1.200}
{"reaction": "O=C(O)CCC(O)Br + C (methane) -> CC(=O)O (acetic acid) + CCC(O)Br", "reaction_enthalpy_ev": 0.146, "gibbs_energy_of_reaction_ev": 0.006}
{"reaction": "O=C(O)CCC(O)Br + N (ammonia) -> NC(O)CCC(=O)O + Br (hydrogen bromide)", "reaction_enthalpy_ev": 0.033, "gibbs_energy_of_reaction_ev": 0.057}